**Proton affinities (calculated, gas phase, 298.15 K, ±0.019 eV)**

C#CC1CCN1

ion formed,atom,proton affinity (eV)
C#CC1CC[NH2+]1,N,9.656

C1CC(C2CC2)N1

ion formed,atom,proton affinity (eV)
C1CC(C2CC2)[NH2+]1,N,9.953

C1CNC1

ion formed,atom,proton affinity (eV)
C1C[NH2+]C1,N,9.745

C=C(C)C1CCN1

ion formed,atom,proton affinity (eV)
C=C(C)C1CC[NH2+]1,N,9.856

C=CC1CCN1

ion formed,atom,proton affinity (eV)
C=CC1CC[NH2+]1,N,9.833

CC(=O)CC1CCN1

ion formed,atom,proton affinity (eV)
CC(=O)CC1CC[NH2+]1,N,10.123